Electron affinities of radicals, calculated (isolated molecules, 298.15 K, from a machine-learned potential, ±0.03 eV)

radical: anion, electron affinity (eV)
C[N]C1CCCC(C)C1: C[N-]C1CCCC(C)C1, 0.804
C[N]C1CCC2CCCC2C1: C[N-]C1CCC2CCCC2C1, 0.842
CNC1CCC2CCCC2(C[N]c2nn[nH]n2)C1: CNC1CCC2CCCC2(C[N-]c2nn[nH]n2)C1, 2.178
CNC1CCC2CCCC2(CNC2=N[N]N=N2)C1: CNC1CCC2CCCC2(CNc2nn[n-]n2)C1, 3.068